Calculated bond lengths and angles of C[Si](C)(C)C(=O)OB(O)[C@@H]1N[C@H](CO)CCS1 (gas phase, atoms numbered as in the SMILES, hydrogens last):

| bond | length (Å) |
| --- | --- |
| C1-Si2 | 1.856 |
| Si2-C3 | 1.860 |
| Si2-C4 | 1.861 |
| Si2-C5 | 1.921 |
| C5=O6 | 1.213 |
| C5-O7 | 1.366 |
| O7-B8 | 1.402 |
| B8-O9 | 1.341 |
| B8-C10 | 1.577 |
| C10-N11 | 1.445 |
| N11-C12 | 1.458 |
| C12-C13 | 1.514 |
| C13-O14 | 1.425 |
| C12-C15 | 1.529 |
| C15-C16 | 1.522 |
| C16-S17 | 1.808 |
| S17-C10 | 1.846 |
| C1-H18 | 1.091 |
| C1-H19 | 1.090 |
| C1-H20 | 1.090 |
| C3-H21 | 1.090 |
| C3-H22 | 1.090 |
| C3-H23 | 1.091 |
| C4-H24 | 1.091 |
| C4-H25 | 1.090 |
| C4-H26 | 1.090 |
| O9-H27 | 0.969 |
| C10-H28 | 1.092 |
| N11-H29 | 1.013 |
| C12-H30 | 1.096 |
| C13-H31 | 1.092 |
| C13-H32 | 1.094 |
| O14-H33 | 0.957 |
| C15-H34 | 1.094 |
| C15-H35 | 1.090 |
| C16-H36 | 1.089 |
| C16-H37 | 1.092 |

| angle | value (degrees) |
| --- | --- |
| C1-Si2-C3 | 112.8 |
| C1-Si2-C4 | 112.8 |
| C1-Si2-C5 | 106.8 |
| C3-Si2-C4 | 111.4 |
| C3-Si2-C5 | 106.0 |
| C4-Si2-C5 | 106.6 |
| Si2-C5-O6 | 126.4 |
| Si2-C5-O7 | 111.3 |
| O6-C5-O7 | 122.3 |
| C5-O7-B8 | 124.6 |
| O7-B8-O9 | 123.6 |
| O7-B8-C10 | 114.5 |
| O9-B8-C10 | 121.9 |
| B8-C10-N11 | 110.9 |